**Calculated bonds broken and formed (isolated molecules, 298.15 K, bond dissociation enthalpies in kcal/mol, ±0.5 kcal/mol)**

CC1NC(=O)C1F + OO (hydrogen peroxide) -> O (water) + O=C1NC(CO)C1F
Broken: H-C in CC1NC(=O)C1F 101.5, O-O in OO (hydrogen peroxide) 50.1
Formed: H-O in O (water) 118.6, C-O in O=C1NC(CO)C1F 94.0
ΔH = 151.6 - 212.6 = -61.0 kcal/mol

CC1NC(=O)C1[Si](C)(C)C + C (methane) -> CC (ethane) + C[Si](C)(C)C1CNC1=O
Broken: C-C in CC1NC(=O)C1[Si](C)(C)C 89.3, C-H in C (methane) 104.7
Formed: C-C in CC (ethane) 90.0, C-H in C[Si](C)(C)C1CNC1=O 97.2
ΔH = 194.0 - 187.2 = 6.8 kcal/mol